Calculated reaction thermochemistry (isolated molecules, 298.15 K, from a machine-learned potential, ±0.8 kcal/mol):

reaction: reaction enthalpy (kcal/mol), ΔG (kcal/mol)
- CC(=Cc1cccs1)c1ccc([N+](=O)[O-])cc1 + [H][H] (hydrogen) ⇌ CC(Cc1cccs1)c1ccc([N+](=O)[O-])cc1: -24.6, -15.7
- CC(=Cc1cccs1)c1ccc([N+](=O)[O-])cc1 + BrBr (bromine) ⇌ CC(Br)(c1ccc([N+](=O)[O-])cc1)C(Br)c1cccs1: -19.9, -7.2
- CC(=Cc1ccncc1)C(F)F + C=CC=C (1,3-butadiene) ⇌ CC1(C(F)F)CC=CCC1c1ccncc1: -39.5, -23.6
- CC(=Cc1ccncc1)C(F)F + ClCl (chlorine) ⇌ CC(=Cc1ccncc1)C(F)(F)Cl + Cl (hydrogen chloride): -29.9, -28.8
- CC(=Cc1ccncc1)C(N)=O + Br (hydrogen bromide) ⇌ CC(Br)(Cc1ccncc1)C(N)=O: -16.3, -4.7
- CC(=Cc1ccncc1)C(N)=O + Cl (hydrogen chloride) ⇌ CC(Cl)(Cc1ccncc1)C(N)=O: -15.2, -3.7